Conformers, computed (isolated molecules, atoms numbered as in the SMILES, hydrogens last, from a machine-learned potential, ±0.1 kcal/mol)

FC(F)(F)Oc1nc(CSc2scc3c2CSCC3)nnc1Cl

| conformer | shape | energy above the lowest (kcal/mol) |
| --- | --- | --- |
| 1 | F1-C2-O5-C6 65°; C2-O5-C6-N7 -7°; N7-C8-C9-S10 74°; C8-C9-S10-C11 51°; C9-S10-C11-S12 77° | 0.00 |
| 2 | F1-C2-O5-C6 -178°; C2-O5-C6-N7 -3°; N7-C8-C9-S10 -95°; C8-C9-S10-C11 62°; C9-S10-C11-S12 85° | 2.30 |
| 3 | F1-C2-O5-C6 -60°; C2-O5-C6-N7 -3°; N7-C8-C9-S10 77°; C8-C9-S10-C11 65°; C9-S10-C11-S12 85° | 2.45 |

FC(F)(F)Oc1nc2c([nH]1)CCC2

| conformer | shape | energy above the lowest (kcal/mol) |
| --- | --- | --- |
| 1 | F1-C2-O5-C6 61°; C2-O5-C6-N7 0° | 0.00 |
| 2 | F1-C2-O5-C6 171°; C2-O5-C6-N7 69° | 0.24 |

FC(F)(F)Oc1ncc2ncccc2c1/C=C/c1nnc[nH]1

| conformer | shape | energy above the lowest (kcal/mol) |
| --- | --- | --- |
| 1 | F1-C2-O5-C6 174°; C2-O5-C6-N7 12°; C14-C15-C16-C17 163°; C16-C17-C18-N19 3° | 0.00 |
| 2 | F1-C2-O5-C6 -60°; C2-O5-C6-N7 -5°; C14-C15-C16-C17 -41°; C16-C17-C18-N19 -173° | 0.40 |
| 3 | F1-C2-O5-C6 68°; C2-O5-C6-N7 -13°; C14-C15-C16-C17 -148°; C16-C17-C18-N19 -169° | 2.13 |

FC(F)(F)Oc1ncc2nccnc2n1

| conformer | shape | energy above the lowest (kcal/mol) |
| --- | --- | --- |
| 1 | F1-C2-O5-C6 61°; C2-O5-C6-N7 -179° | 0.00 |
| 2 | F1-C2-O5-C6 62°; C2-O5-C6-N7 -1° | 0.89 |

FC(F)(F)Oc1nccc(NCCSc2cocn2)c1Cl

| conformer | shape | energy above the lowest (kcal/mol) |
| --- | --- | --- |
| 1 | F1-C2-O5-C6 60°; C2-O5-C6-N7 4°; C9-C10-N11-C12 7°; C10-N11-C12-C13 74°; N11-C12-C13-S14 82°; hydrogen bond N11-H···N19 2.20 Å | 0.00 |
| 2 | F1-C2-O5-C6 62°; C2-O5-C6-N7 1°; C9-C10-N11-C12 0°; C10-N11-C12-C13 -170°; N11-C12-C13-S14 68° | 0.08 |
| 3 | F1-C2-O5-C6 62°; C2-O5-C6-N7 0°; C9-C10-N11-C12 -18°; C10-N11-C12-C13 -69°; N11-C12-C13-S14 -58° | 0.45 |
| 4 | F1-C2-O5-C6 63°; C2-O5-C6-N7 -1°; C9-C10-N11-C12 17°; C10-N11-C12-C13 70°; N11-C12-C13-S14 61° | 0.46 |
| 5 | F1-C2-O5-C6 180°; C2-O5-C6-N7 1°; C9-C10-N11-C12 17°; C10-N11-C12-C13 178°; N11-C12-C13-S14 -53° | 0.54 |

FC(F)(F)Oc1ncccc1Oc1cccc2cccnc12

| conformer | shape | energy above the lowest (kcal/mol) |
| --- | --- | --- |
| 1 | F1-C2-O5-C6 -50°; C2-O5-C6-N7 -26°; C10-C11-O12-C13 144°; C11-O12-C13-C14 139° | 0.00 |
| 2 | F1-C2-O5-C6 180°; C2-O5-C6-N7 0°; C10-C11-O12-C13 -26°; C11-O12-C13-C14 121° | 0.26 |
| 3 | F1-C2-O5-C6 -58°; C2-O5-C6-N7 -8°; C10-C11-O12-C13 35°; C11-O12-C13-C14 -123° | 0.32 |
| 4 | F1-C2-O5-C6 168°; C2-O5-C6-N7 25°; C10-C11-O12-C13 -54°; C11-O12-C13-C14 128° | 0.63 |